Relaxed molecules: calculated positions (Å); atoms in the order of the SMILES, hydrogens last

O/C(=C\c1ccco1)CC1CC1

O1: at (1.823, -0.086, 1.412)
C2: at (0.680, -0.344, 0.728)
C3: at (-0.021, 0.572, 0.035)
C4: at (0.301, 1.970, -0.101)
C5: at (-0.307, 2.992, -0.766)
C6: at (0.476, 4.165, -0.528)
C7: at (1.505, 3.784, 0.263)
O8: at (1.419, 2.448, 0.537)
C9: at (0.310, -1.789, 0.847)
C10: at (-1.026, -2.161, 0.270)
C11: at (-1.250, -3.576, -0.178)
C12: at (-1.137, -2.473, -1.195)
H13: at (2.041, 0.849, 1.315)
H14: at (-0.909, 0.241, -0.481)
H15: at (-1.204, 2.913, -1.354)
H16: at (0.295, 5.160, -0.896)
H17: at (2.339, 4.300, 0.700)
H18: at (0.354, -2.051, 1.908)
H19: at (1.095, -2.378, 0.363)
H20: at (-1.876, -1.667, 0.721)
H21: at (-2.224, -4.012, -0.014)
H22: at (-0.422, -4.264, -0.087)
H23: at (-0.229, -2.419, -1.779)
H24: at (-2.033, -2.175, -1.719)

F/C=C/C=C/C=C\c1ccncc1

F1: at (3.666, -3.837, -2.284)
C2: at (3.488, -2.530, -2.064)
C3: at (2.375, -2.064, -1.500)
C4: at (2.177, -0.653, -1.260)
C5: at (1.070, -0.139, -0.686)
C6: at (0.889, 1.282, -0.489)
C7: at (-0.145, 1.892, 0.123)
C8: at (-1.282, 1.248, 0.793)
C9: at (-2.558, 1.800, 0.681)
C10: at (-3.628, 1.185, 1.318)
N11: at (-3.517, 0.082, 2.064)
C12: at (-2.290, -0.429, 2.190)
C13: at (-1.158, 0.107, 1.589)
H14: at (4.327, -1.931, -2.390)
H15: at (1.599, -2.763, -1.215)
H16: at (2.974, 0.020, -1.561)
H17: at (0.273, -0.810, -0.391)
H18: at (1.654, 1.917, -0.922)
H19: at (-0.174, 2.975, 0.100)
H20: at (-2.719, 2.695, 0.096)
H21: at (-4.624, 1.599, 1.228)
H22: at (-2.206, -1.311, 2.812)
H23: at (-0.191, -0.342, 1.767)

C=C(C)CC(=N)B(O)O

C1: at (2.187, -0.509, -0.454)
C2: at (1.277, 0.137, 0.283)
C3: at (1.172, -0.042, 1.767)
C4: at (0.291, 1.095, -0.340)
C5: at (-1.135, 0.605, -0.206)
N6: at (-1.901, 1.247, 0.599)
B7: at (-1.599, -0.695, -1.012)
O8: at (-2.881, -0.843, -1.438)
O9: at (-0.749, -1.710, -1.287)
H10: at (2.894, -1.191, 0.000)
H11: at (2.260, -0.351, -1.522)
H12: at (0.179, -0.392, 2.050)
H13: at (1.913, -0.749, 2.134)
H14: at (1.318, 0.915, 2.271)
H15: at (0.535, 1.225, -1.397)
H16: at (0.352, 2.064, 0.158)
H17: at (-2.828, 0.819, 0.636)
H18: at (-3.421, -0.067, -1.294)
H19: at (0.138, -1.556, -0.946)

Nc1ccc([C@@H]2CC[C@@H](c3cccs3)C2=O)cc1

N1: at (2.147, -5.347, -0.610)
C2: at (1.749, -4.007, -0.610)
C3: at (1.968, -3.198, -1.722)
C4: at (1.618, -1.853, -1.695)
C5: at (1.049, -1.277, -0.563)
C6: at (0.704, 0.182, -0.521)
C7: at (1.583, 1.059, 0.381)
C8: at (0.736, 2.310, 0.616)
C9: at (-0.672, 1.757, 0.843)
C10: at (-1.822, 2.678, 0.625)
C11: at (-3.019, 2.690, 1.283)
C12: at (-3.928, 3.655, 0.772)
C13: at (-3.405, 4.359, -0.273)
S14: at (-1.809, 3.855, -0.635)
C15: at (-0.715, 0.491, -0.035)
O16: at (-1.702, -0.151, -0.272)
C17: at (0.831, -2.094, 0.546)
C18: at (1.176, -3.437, 0.530)
H19: at (1.627, -5.927, 0.028)
H20: at (2.182, -5.763, -1.525)
H21: at (2.413, -3.622, -2.614)
H22: at (1.790, -1.245, -2.573)
H23: at (0.745, 0.589, -1.538)
H24: at (1.760, 0.540, 1.325)
H25: at (2.552, 1.272, -0.067)
H26: at (0.747, 2.936, -0.280)
H27: at (1.083, 2.919, 1.448)
H28: at (-0.738, 1.377, 1.870)
H29: at (-3.240, 2.018, 2.099)
H30: at (-4.921, 3.822, 1.162)
H31: at (-3.861, 5.152, -0.839)
H32: at (0.374, -1.683, 1.437)
H33: at (0.996, -4.052, 1.402)

C#CCC(=O)C(=O)[Si](C)(C)C

C1: at (2.673, 4.215, -0.200)
C2: at (2.464, 3.105, 0.216)
C3: at (2.203, 1.763, 0.712)
C4: at (0.960, 1.131, 0.123)
O5: at (0.229, 1.657, -0.685)
C6: at (0.624, -0.290, 0.606)
O7: at (1.367, -0.814, 1.418)
Si8: at (-0.950, -1.161, -0.101)
C9: at (-0.984, -2.824, 0.730)
C10: at (-0.753, -1.320, -1.947)
C11: at (-2.440, -0.137, 0.347)
H12: at (2.857, 5.194, -0.566)
H13: at (3.041, 1.095, 0.508)
H14: at (2.094, 1.756, 1.799)
H15: at (-1.049, -2.717, 1.813)
H16: at (-1.843, -3.405, 0.393)
H17: at (-0.080, -3.390, 0.508)
H18: at (-1.597, -1.869, -2.369)
H19: at (0.157, -1.861, -2.205)
H20: at (-0.715, -0.337, -2.415)
H21: at (-3.353, -0.635, 0.015)
H22: at (-2.392, 0.841, -0.128)
H23: at (-2.514, 0.006, 1.425)

C=C[C@@H](N/C=C/CC)N(C)C

C1: at (1.653, 2.670, -2.089)
C2: at (0.877, 1.594, -1.981)
C3: at (0.839, 0.721, -0.756)
N4: at (-0.552, 0.511, -0.382)
C5: at (-0.781, -0.090, 0.860)
C6: at (-1.794, 0.192, 1.685)
C7: at (-2.061, -0.565, 2.950)
C8: at (-3.409, -1.280, 2.928)
N9: at (1.476, -0.582, -0.922)
C10: at (0.981, -1.338, -2.061)
C11: at (2.921, -0.477, -0.954)
H12: at (2.286, 2.985, -1.269)
H13: at (1.677, 3.263, -2.992)
H14: at (0.243, 1.290, -2.807)
H15: at (1.404, 1.223, 0.040)
H16: at (-1.104, 1.345, -0.518)
H17: at (-0.070, -0.873, 1.093)
H18: at (-2.496, 0.977, 1.420)
H19: at (-2.037, 0.119, 3.803)
H20: at (-1.259, -1.289, 3.108)
H21: at (-4.220, -0.568, 2.775)
H22: at (-3.446, -2.005, 2.116)
H23: at (-3.596, -1.804, 3.865)
H24: at (-0.106, -1.328, -2.056)
H25: at (1.321, -2.369, -1.973)
H26: at (1.339, -0.944, -3.022)
H27: at (3.275, 0.034, -0.060)
H28: at (3.293, 0.065, -1.836)
H29: at (3.346, -1.479, -0.967)

N#CCC(=O)C[C@@H](O)c1ccncc1

N1: at (0.870, -3.167, -2.844)
C2: at (0.424, -2.148, -3.155)
C3: at (-0.114, -0.838, -3.507)
C4: at (0.169, 0.227, -2.446)
O5: at (0.526, 1.328, -2.798)
C6: at (-0.065, -0.145, -1.006)
C7: at (0.304, 0.980, -0.042)
O8: at (-0.472, 2.132, -0.290)
C9: at (0.082, 0.536, 1.380)
C10: at (0.883, -0.455, 1.943)
C11: at (0.634, -0.862, 3.245)
N12: at (-0.339, -0.358, 4.009)
C13: at (-1.096, 0.593, 3.460)
C14: at (-0.932, 1.071, 2.163)
H15: at (0.302, -0.498, -4.452)
H16: at (-1.197, -0.922, -3.617)
H17: at (-1.123, -0.398, -0.888)
H18: at (0.495, -1.055, -0.783)
H19: at (1.368, 1.210, -0.171)
H20: at (-0.210, 2.448, -1.159)
H21: at (1.696, -0.902, 1.386)
H22: at (1.247, -1.629, 3.701)
H23: at (-1.879, 0.998, 4.089)
H24: at (-1.570, 1.851, 1.776)

O=[N+]([O-])OCc1ccc(F)cc1

O1: at (-0.389, 0.436, -2.793)
N2: at (0.645, -0.180, -2.836)
O3: at (0.980, -1.057, -3.578)
O4: at (1.643, 0.155, -1.905)
C5: at (1.188, 1.074, -0.885)
C6: at (0.316, 0.408, 0.135)
C7: at (0.857, -0.564, 0.977)
C8: at (0.069, -1.201, 1.924)
C9: at (-1.266, -0.844, 2.015)
F10: at (-2.034, -1.453, 2.931)
C11: at (-1.835, 0.116, 1.200)
C12: at (-1.031, 0.739, 0.252)
H13: at (0.695, 1.923, -1.351)
H14: at (2.132, 1.397, -0.453)
H15: at (1.902, -0.828, 0.887)
H16: at (0.469, -1.957, 2.584)
H17: at (-2.881, 0.359, 1.306)
H18: at (-1.459, 1.479, -0.410)